Tautomeric equilibria (calculated, isolated molecules, 298.15 K, ±0.3 to 0.7 kcal/mol)

{"tautomer_a": "O=CC=CC(O)C=O", "tautomer_b": "O=CCCC(=O)C=O", "delta_h_a_to_b_kcal_per_mol": -9.7, "delta_g_a_to_b_kcal_per_mol": -9.9, "b_at_equilibrium": ">99"}
{"tautomer_a": "O=CC(O)=CC=CO", "tautomer_b": "O=CCCC(=O)C=O", "delta_h_a_to_b_kcal_per_mol": -3.5, "delta_g_a_to_b_kcal_per_mol": -4.2, "b_at_equilibrium": ">99"}
{"tautomer_a": "O=CCC=C(O)C=O", "tautomer_b": "O=CCCC(=O)C=O", "delta_h_a_to_b_kcal_per_mol": -5.6, "delta_g_a_to_b_kcal_per_mol": -6.2, "b_at_equilibrium": ">99"}
{"tautomer_a": "O=CC=CC(O)=CO", "tautomer_b": "O=CCCC(=O)C=O", "delta_h_a_to_b_kcal_per_mol": -4.9, "delta_g_a_to_b_kcal_per_mol": -6.2, "b_at_equilibrium": ">99"}
{"tautomer_a": "O=CCCC(O)=S", "tautomer_b": "O=CCCC(=O)S", "delta_h_a_to_b_kcal_per_mol": -5.4, "delta_g_a_to_b_kcal_per_mol": -5.4, "b_at_equilibrium": ">99"}
{"tautomer_a": "O=C(S)CC=CO", "tautomer_b": "O=CCCC(=O)S", "delta_h_a_to_b_kcal_per_mol": -8.5, "delta_g_a_to_b_kcal_per_mol": -9.1, "b_at_equilibrium": ">99"}
{"tautomer_a": "OC=CCC(O)=S", "tautomer_b": "O=CCCC(=O)S", "delta_h_a_to_b_kcal_per_mol": -11.9, "delta_g_a_to_b_kcal_per_mol": -12.9, "b_at_equilibrium": ">99"}
{"tautomer_a": "OC=CC=C(O)S", "tautomer_b": "O=CCCC(=O)S", "delta_h_a_to_b_kcal_per_mol": -21.4, "delta_g_a_to_b_kcal_per_mol": -21.7, "b_at_equilibrium": ">99"}
{"tautomer_a": "OC=CC=C(O)c1ccc(C(F)(F)F)cc1", "tautomer_b": "O=CCCC(=O)c1ccc(C(F)(F)F)cc1", "delta_h_a_to_b_kcal_per_mol": -13.5, "delta_g_a_to_b_kcal_per_mol": -13.9, "b_at_equilibrium": ">99"}
{"tautomer_a": "O=CCC=C(O)c1ccc(C(F)(F)F)cc1", "tautomer_b": "O=CCCC(=O)c1ccc(C(F)(F)F)cc1", "delta_h_a_to_b_kcal_per_mol": -9.1, "delta_g_a_to_b_kcal_per_mol": -9.6, "b_at_equilibrium": ">99"}
{"tautomer_a": "O=C(CC=CO)c1ccc(C(F)(F)F)cc1", "tautomer_b": "O=CCCC(=O)c1ccc(C(F)(F)F)cc1", "delta_h_a_to_b_kcal_per_mol": -9.5, "delta_g_a_to_b_kcal_per_mol": -9.4, "b_at_equilibrium": ">99"}